Effects of one substituent, calculated (isolated molecules, 298.15 K, ±0.5 kcal/mol)

**Bond dissociation enthalpy**

substituent: molecule, product, bond dissociation enthalpy (kcal/mol)
carbamoyl: C=CC(OC(C)=O)C(N)=O, [CH]=CC(OC(C)=O)C(N)=O + [H], 111.4
2-furyl: C=CC(OC(C)=O)c1ccco1, [CH]=CC(OC(C)=O)c1ccco1 + [H], 112.0
difluoromethyl: C=CC(OC(C)=O)C(F)F, [CH]=CC(OC(C)=O)C(F)F + [H], 112.4
2-thienyl: C=CC(OC(C)=O)c1cccs1, [CH]=CC(OC(C)=O)c1cccs1 + [H], 111.8
mercapto: C=CC(S)OC(C)=O, [CH]=CC(S)OC(C)=O + [H], 112.3
4-(trifluoromethyl)phenyl: C=CC(OC(C)=O)c1ccc(C(F)(F)F)cc1, [CH]=CC(OC(C)=O)c1ccc(C(F)(F)F)cc1 + [H], 112.2
4-pyridyl: C=CC(OC(C)=O)c1ccncc1, [CH]=CC(OC(C)=O)c1ccncc1 + [H], 112.1
amino: C=CC(N)OC(C)=O, [CH]=CC(N)OC(C)=O + [H], 112.1
2-oxopropyl: C=CC(CC(C)=O)OC(C)=O, [CH]=CC(CC(C)=O)OC(C)=O + [H], 111.7
2-hydroxyethyl: C=CC(CCO)OC(C)=O, [CH]=CC(CCO)OC(C)=O + [H], 111.7
4-methylphenyl: C=CC(OC(C)=O)c1ccc(C)cc1, [CH]=CC(OC(C)=O)c1ccc(C)cc1 + [H], 111.9
tert-butyl: C=CC(OC(C)=O)C(C)(C)C, [CH]=CC(OC(C)=O)C(C)(C)C + [H], 111.5

**Deprotonation enthalpy**

substituent: molecule, product, deprotonation enthalpy (kcal/mol)
2-furyl: C1=CN(c2ccco2)C=CN1, C1=CN(c2ccco2)C=C[N-]1, 355.9
acetamido: CC(=O)NN1C=CNC=C1, CC(=O)NN1C=C[N-]C=C1, 347.6
aminomethyl: NCN1C=CNC=C1, NCN1C=C[N-]C=C1, 358.5
tert-butyl: CC(C)(C)N1C=CNC=C1, CC(C)(C)N1C=C[N-]C=C1, 360.0
ethyl: CCN1C=CNC=C1, CCN1C=C[N-]C=C1, 363.1
nitro: O=[N+]([O-])N1C=CNC=C1, O=[N+]([O-])N1C=C[N-]C=C1, 336.2
difluoromethyl: FC(F)N1C=CNC=C1, FC(F)N1C=C[N-]C=C1, 354.2
allyl: C=CCN1C=CNC=C1, C=CCN1C=C[N-]C=C1, 361.4
trimethylsilyl: C[Si](C)(C)N1C=CNC=C1, C[Si](C)(C)N1C=C[N-]C=C1, 363.1
fluoromethyl: FCN1C=CNC=C1, FCN1C=C[N-]C=C1, 359.7
cyclobutyl: C1=CN(C2CCC2)C=CN1, C1=CN(C2CCC2)C=C[N-]1, 362.4
propargyl: C#CCN1C=CNC=C1, C#CCN1C=C[N-]C=C1, 362.2

**Diels-Alder reaction with 1,3-butadiene with C=CC=C**

substituent: molecule, product, reaction enthalpy (kcal/mol)
4-nitrophenyl: C=COCc1ccc([N+](=O)[O-])cc1, O=[N+]([O-])c1ccc(COC2CC=CCC2)cc1, -38.2
amino: C=COCN, NCOC1CC=CCC1, -36.8
nitro: C=COC[N+](=O)[O-], O=[N+]([O-])COC1CC=CCC1, -40.9
dihydroxyboryl: C=COCB(O)O, OB(O)COC1CC=CCC1, -37.4
methylsulfonyl: C=COCS(C)(=O)=O, CS(=O)(=O)COC1CC=CCC1, -41.0
benzyl: C=COCCc1ccccc1, C1=CCC(OCCc2ccccc2)CC1, -37.1
dimethylamino: C=COCN(C)C, CN(C)COC1CC=CCC1, -36.9
4-fluorophenyl: C=COCc1ccc(F)cc1, Fc1ccc(COC2CC=CCC2)cc1, -38.0
carboxy: C=COCC(=O)O, O=C(O)COC1CC=CCC1, -39.0
tert-butyl: C=COCC(C)(C)C, CC(C)(C)COC1CC=CCC1, -37.0
oxiranyl: C=COCC1CO1, C1=CCC(OCC2CO2)CC1, -37.7
ethynyl: C#CCOC=C, C#CCOC1CC=CCC1, -38.3